Computed positions (Å) and forces (eV/Å, ±0.009), one bond to hydrogen stretched or pressed. Atoms in the order of the SMILES, hydrogens last

molecule,bond,relaxed length (Å),length (Å),"force on H, away from its neighbour (eV/Å)",energy above the relaxed shape (eV)
COC(C=O)(CC(F)(F)F)OC,C1–H14,1.10,0.96,6.32,0.36
Nc1ccc(CC(=O)Cc2ccc(F)cc2)cc1,C12–H28,1.08,1.19,-2.83,0.17
NC(=O)[C@@H](Br)CCCl,N1–H9,1.01,1.21,-5.09,0.63
CCC#CCC(C)=O,C5–H15,1.10,1.21,-2.54,0.15
O=C(C[C@@H]1CO1)C[C@@H](O)c1ccc(Cl)cc1,C16–H29,1.09,1.19,-2.85,0.17
SCOCOC[C@@H]1CO1,S1–H10,1.34,1.23,3.80,0.18
CC(=O)/C=C(\c1ccc(C(F)(F)F)cc1)C1CC1,C1–H21,1.09,1.31,-4.00,0.53

**COC(C=O)(CC(F)(F)F)OC**

C1: at (0.85, -0.67, 2.30); force (5.37, 2.54, -0.64)
O2: at (0.81, 0.29, 1.25); force (0.06, 0.13, -0.11)
C3: at (0.28, -0.18, 0.04); force (0.02, 0.00, 0.05)
C4: at (1.02, -1.45, -0.43); force (0.04, 0.01, 0.00)
O5: at (2.22, -1.49, -0.51); force (-0.03, 0.00, 0.00)
C6: at (0.52, 0.97, -0.92); force (-0.02, 0.01, -0.02)
C7: at (-0.07, 0.79, -2.30); force (0.00, 0.00, 0.02)
F8: at (0.40, 1.73, -3.13); force (0.01, 0.01, -0.01)
F9: at (-1.40, 0.89, -2.31); force (0.01, 0.00, 0.00)
F10: at (0.24, -0.40, -2.82); force (-0.01, 0.00, 0.00)
O11: at (-1.05, -0.60, 0.16); force (0.00, -0.02, 0.01)
C12: at (-1.95, 0.36, 0.69); force (0.00, -0.02, -0.02)
H13: at (1.11, -0.13, 3.20); force (0.10, 0.03, -0.02)
H14: at (-0.01, -1.09, 2.41); force (-5.65, -2.74, 0.72)
H15: at (1.60, -1.43, 2.11); force (0.10, 0.05, 0.01)
H16: at (0.38, -2.30, -0.69); force (-0.01, -0.01, 0.00)
H17: at (0.13, 1.90, -0.50); force (0.01, -0.01, -0.01)
H18: at (1.60, 1.08, -1.04); force (0.00, 0.00, 0.00)
H19: at (-1.58, 0.76, 1.64); force (0.00, 0.01, 0.02)
H20: at (-2.11, 1.19, -0.01); force (0.00, 0.01, 0.00)
H21: at (-2.88, -0.16, 0.84); force (-0.01, 0.00, 0.00)

**Nc1ccc(CC(=O)Cc2ccc(F)cc2)cc1**

N1: at (1.65, -2.78, 2.03); force (-0.01, 0.00, 0.00)
C2: at (1.63, -1.59, 1.30); force (-0.02, -0.01, 0.03)
C3: at (1.06, -0.44, 1.85); force (0.00, -0.01, 0.01)
C4: at (1.08, 0.76, 1.15); force (0.01, 0.01, 0.00)
C5: at (1.67, 0.85, -0.11); force (-0.01, 0.02, -0.01)
C6: at (1.60, 2.13, -0.89); force (0.00, -0.04, -0.01)
C7: at (0.17, 2.46, -1.28); force (0.01, -0.03, 0.01)
O8: at (-0.35, 3.51, -0.98); force (-0.01, 0.03, 0.00)
C9: at (-0.62, 1.39, -2.02); force (0.01, -0.01, 0.02)
C10: at (-1.41, 0.54, -1.06); force (0.02, -0.03, 0.00)
C11: at (-2.33, 1.13, -0.19); force (-0.09, 0.06, 0.08)
C12: at (-3.03, 0.36, 0.74); force (-1.70, 1.13, 1.61)
C13: at (-2.80, -1.00, 0.78); force (-0.11, 0.03, 0.12)
F14: at (-3.46, -1.75, 1.68); force (0.01, -0.02, -0.01)
C15: at (-1.91, -1.62, -0.08); force (0.02, 0.01, -0.01)
C16: at (-1.21, -0.84, -0.99); force (0.02, 0.01, -0.03)
C17: at (2.26, -0.30, -0.64); force (0.01, -0.01, -0.01)
C18: at (2.24, -1.50, 0.05); force (0.02, -0.01, -0.02)
H19: at (0.89, -2.87, 2.69); force (0.01, 0.00, -0.01)
H20: at (1.74, -3.61, 1.47); force (0.00, 0.00, 0.00)
H21: at (0.58, -0.48, 2.82); force (0.00, -0.01, -0.01)
H22: at (0.61, 1.63, 1.58); force (0.00, 0.00, 0.00)
H23: at (2.18, 2.04, -1.81); force (0.00, 0.00, 0.00)
H24: at (1.98, 2.98, -0.32); force (0.01, 0.02, 0.01)
H25: at (0.06, 0.75, -2.59); force (0.00, 0.00, 0.00)
H26: at (-1.28, 1.90, -2.71); force (-0.01, 0.01, -0.01)
H27: at (-2.48, 2.20, -0.22); force (0.01, 0.00, -0.01)
H28: at (-3.81, 0.85, 1.49); force (1.86, -1.19, -1.77)
H29: at (-1.76, -2.69, -0.01); force (0.00, 0.00, 0.00)
H30: at (-0.49, -1.31, -1.65); force (-0.01, 0.01, 0.01)
H31: at (2.73, -0.26, -1.61); force (-0.01, 0.00, 0.01)
H32: at (2.71, -2.38, -0.37); force (-0.01, 0.01, 0.01)

**NC(=O)[C@@H](Br)CCCl**

N1: at (2.43, -0.45, 0.25); force (0.78, -3.20, -3.39)
C2: at (1.15, -0.20, 0.63); force (0.02, -0.25, -0.23)
O3: at (0.86, 0.40, 1.65); force (0.05, 0.06, 0.08)
C4: at (0.08, -0.67, -0.35); force (-0.01, 0.01, -0.01)
Br5: at (0.10, -2.62, -0.39); force (-0.01, -0.01, 0.00)
C6: at (-1.31, -0.18, 0.01); force (0.00, 0.01, 0.00)
C7: at (-1.46, 1.32, -0.13); force (0.01, -0.02, 0.01)
Cl8: at (-1.21, 1.84, -1.83); force (-0.01, 0.01, -0.01)
H9: at (2.64, -1.30, -0.58); force (-0.94, 3.51, 3.57)
H10: at (3.14, -0.28, 0.93); force (0.13, -0.12, -0.02)
H11: at (0.35, -0.37, -1.36); force (0.00, 0.00, 0.00)
H12: at (-2.03, -0.68, -0.62); force (0.00, 0.00, 0.00)
H13: at (-1.51, -0.44, 1.05); force (-0.01, 0.00, 0.00)
H14: at (-0.74, 1.86, 0.47); force (0.00, -0.01, -0.01)
H15: at (-2.46, 1.63, 0.14); force (0.00, 0.00, 0.00)

**CCC#CCC(C)=O**

C1: at (-0.81, -1.67, -2.09); force (0.00, 0.01, -0.02)
C2: at (-0.46, -2.29, -0.74); force (-0.01, -0.01, 0.00)
C3: at (-0.05, -1.29, 0.24); force (0.00, -0.01, -0.01)
C4: at (0.29, -0.44, 1.03); force (-0.04, 0.08, 0.11)
C5: at (0.70, 0.61, 1.96); force (-1.66, 0.34, 1.47)
C6: at (0.98, 1.96, 1.31); force (-0.06, 0.04, 0.10)
C7: at (0.08, 2.37, 0.17); force (0.00, 0.01, -0.02)
O8: at (1.87, 2.66, 1.73); force (-0.02, -0.05, -0.02)
H9: at (-1.12, -2.44, -2.80); force (0.00, 0.00, 0.01)
H10: at (-1.63, -0.96, -1.98); force (0.00, 0.00, 0.00)
H11: at (0.04, -1.14, -2.51); force (0.00, 0.00, 0.01)
H12: at (0.35, -3.02, -0.87); force (0.00, 0.00, 0.00)
H13: at (-1.31, -2.84, -0.35); force (0.01, 0.00, 0.00)
H14: at (1.59, 0.32, 2.52); force (-0.08, 0.01, 0.07)
H15: at (-0.18, 0.79, 2.77); force (1.85, -0.39, -1.70)
H16: at (0.27, 1.74, -0.69); force (0.00, 0.00, -0.01)
H17: at (0.28, 3.41, -0.08); force (0.00, -0.01, 0.01)
H18: at (-0.96, 2.23, 0.44); force (-0.01, 0.00, 0.01)

**O=C(C[C@@H]1CO1)C[C@@H](O)c1ccc(Cl)cc1**

O1: at (0.90, -2.00, -2.09); force (0.02, 0.00, 0.00)
C2: at (-0.10, -1.44, -1.67); force (-0.01, 0.00, -0.01)
C3: at (-1.48, -1.99, -1.98); force (0.00, 0.03, 0.00)
C4: at (-1.87, -2.96, -0.90); force (0.01, -0.04, 0.03)
C5: at (-3.23, -3.04, -0.39); force (0.02, 0.00, 0.00)
O6: at (-2.21, -2.39, 0.36); force (-0.01, 0.00, -0.01)
C7: at (-0.03, -0.23, -0.78); force (0.03, 0.00, -0.02)
C8: at (1.37, 0.07, -0.27); force (-0.02, -0.01, -0.01)
O9: at (2.25, 0.34, -1.35); force (0.00, -0.08, -0.03)
C10: at (1.35, 1.27, 0.65); force (0.05, 0.03, -0.11)
C11: at (0.81, 1.14, 1.92); force (0.02, -0.01, -0.02)
C12: at (0.73, 2.23, 2.78); force (0.00, 0.05, 0.02)
C13: at (1.22, 3.46, 2.35); force (0.00, -0.03, -0.02)
Cl14: at (1.13, 4.82, 3.42); force (0.00, 0.00, -0.01)
C15: at (1.77, 3.61, 1.09); force (0.04, 0.03, -0.07)
C16: at (1.83, 2.51, 0.24); force (1.05, 0.26, -2.37)
H17: at (-2.21, -1.18, -2.00); force (-0.01, 0.00, 0.00)
H18: at (-1.45, -2.49, -2.94); force (0.00, -0.01, 0.00)
H19: at (-1.24, -3.84, -0.82); force (-0.01, 0.02, -0.01)
H20: at (-3.98, -2.38, -0.81); force (0.00, 0.00, 0.00)
H21: at (-3.59, -3.96, 0.04); force (0.00, 0.00, 0.00)
H22: at (-0.73, -0.37, 0.04); force (-0.01, 0.00, 0.01)
H23: at (-0.40, 0.63, -1.36); force (0.00, 0.00, 0.01)
H24: at (1.73, -0.80, 0.29); force (0.01, 0.00, 0.00)
H25: at (2.27, -0.47, -1.87); force (-0.01, 0.04, 0.03)
H26: at (0.44, 0.18, 2.26); force (0.00, 0.00, -0.01)
H27: at (0.31, 2.13, 3.77); force (0.00, -0.01, 0.01)
H28: at (2.14, 4.57, 0.77); force (0.00, -0.01, 0.01)
H29: at (2.31, 2.61, -0.84); force (-1.15, -0.27, 2.59)

**SCOCOC[C@@H]1CO1**

S1: at (-2.91, -0.65, -2.47); force (-0.99, -1.28, 3.41)
C2: at (-1.26, -1.26, -2.02); force (-0.01, -0.03, 0.04)
O3: at (-0.30, -0.26, -1.84); force (0.00, 0.01, -0.02)
C4: at (-0.49, 0.51, -0.68); force (0.03, 0.01, 0.03)
O5: at (-0.34, -0.25, 0.49); force (-0.03, -0.01, 0.00)
C6: at (1.01, -0.58, 0.77); force (0.02, 0.01, -0.02)
C7: at (1.66, 0.41, 1.69); force (0.01, 0.01, 0.01)
C8: at (0.88, 1.26, 2.58); force (0.02, 0.01, -0.01)
O9: at (1.46, 1.79, 1.37); force (0.01, -0.01, 0.00)
H10: at (-2.59, -0.23, -3.58); force (0.99, 1.29, -3.43)
H11: at (-0.89, -1.90, -2.81); force (-0.01, 0.00, -0.01)
H12: at (-1.41, -1.84, -1.11); force (0.01, 0.00, 0.00)
H13: at (0.25, 1.31, -0.73); force (0.00, 0.00, 0.00)
H14: at (-1.50, 0.91, -0.65); force (-0.01, 0.00, 0.00)
H15: at (1.58, -0.67, -0.16); force (0.00, 0.00, 0.00)
H16: at (1.01, -1.56, 1.26); force (0.00, -0.01, 0.00)
H17: at (2.68, 0.16, 1.97); force (-0.02, 0.00, -0.01)
H18: at (-0.19, 1.18, 2.56); force (-0.02, 0.00, -0.01)
H19: at (1.33, 1.63, 3.49); force (0.00, 0.00, 0.01)

**CC(=O)/C=C(\c1ccc(C(F)(F)F)cc1)C1CC1**

C1: at (-1.10, -2.64, 0.94); force (2.23, -0.21, -2.53)
C2: at (-0.40, -2.30, 2.23); force (0.19, -0.01, -0.08)
O3: at (-0.46, -3.07, 3.18); force (-0.05, 0.02, -0.08)
C4: at (0.37, -1.05, 2.42); force (-0.02, 0.01, 0.01)
C5: at (0.60, -0.03, 1.57); force (0.00, -0.01, 0.00)
C6: at (0.09, 0.03, 0.17); force (-0.05, 0.04, 0.00)
C7: at (0.85, -0.48, -0.88); force (0.01, 0.03, -0.04)
C8: at (0.38, -0.42, -2.18); force (0.02, 0.01, 0.03)
C9: at (-0.84, 0.18, -2.45); force (0.01, -0.01, 0.02)
C10: at (-1.38, 0.22, -3.85); force (0.01, 0.02, -0.03)
F11: at (-2.09, 1.32, -4.08); force (-0.01, -0.01, 0.00)
F12: at (-0.40, 0.17, -4.76); force (-0.01, 0.00, 0.01)
F13: at (-2.18, -0.83, -4.09); force (-0.01, 0.00, 0.00)
C14: at (-1.60, 0.72, -1.41); force (0.01, 0.00, -0.02)
C15: at (-1.13, 0.65, -0.11); force (0.04, -0.02, 0.01)
C16: at (1.41, 1.12, 2.04); force (-0.01, -0.01, 0.01)
C17: at (2.35, 1.86, 1.10); force (0.03, 0.03, 0.02)
C18: at (1.11, 2.53, 1.59); force (0.03, -0.01, 0.00)
H19: at (-1.59, -3.60, 1.07); force (0.11, -0.05, -0.13)
H20: at (-1.83, -1.88, 0.68); force (0.13, 0.00, -0.17)
H21: at (-0.24, -2.71, -0.04); force (-2.62, 0.20, 3.01)
H22: at (0.79, -0.98, 3.41); force (-0.01, 0.00, -0.02)
H23: at (1.80, -0.95, -0.66); force (0.01, 0.00, 0.00)
H24: at (0.97, -0.83, -2.99); force (0.00, 0.00, 0.00)
H25: at (-2.55, 1.19, -1.63); force (0.00, 0.00, 0.00)
H26: at (-1.72, 1.06, 0.70); force (0.00, 0.00, 0.00)
H27: at (1.76, 1.02, 3.06); force (0.00, 0.00, 0.00)
H28: at (3.30, 2.16, 1.51); force (-0.02, -0.01, -0.01)
H29: at (2.36, 1.55, 0.07); force (0.00, -0.01, -0.02)
H30: at (1.20, 3.31, 2.34); force (0.00, 0.00, 0.01)
H31: at (0.31, 2.67, 0.88); force (-0.02, 0.00, -0.01)